**Conformers (calculated, isolated molecules, atoms numbered as in the SMILES, hydrogens last, ±0.1 kcal/mol)**

C=C[C@@H](S/C=C\C(F)(F)F)C(C)=O

conformer,shape,relative energy (kcal/mol)
1,C1-C2-C3-S4 109°; C2-C3-S4-C5 65°; C3-S4-C5-C6 -175°; C5-C6-C7-F8 -125°; C2-C3-C11-C12 150°,0.00
2,C1-C2-C3-S4 124°; C2-C3-S4-C5 -175°; C3-S4-C5-C6 -180°; C5-C6-C7-F8 119°; C2-C3-C11-C12 -40°,0.12
3,C1-C2-C3-S4 123°; C2-C3-S4-C5 -174°; C3-S4-C5-C6 177°; C5-C6-C7-F8 5°; C2-C3-C11-C12 -40°,0.13

C=C[C@@H](S/C=C/C(F)(F)F)C(F)F

conformer,shape,relative energy (kcal/mol)
1,C1-C2-C3-S4 115°; C2-C3-S4-C5 -69°; C3-S4-C5-C6 -161°; C5-C6-C7-F8 -4°; C2-C3-C11-F12 -57°,0.00
2,C1-C2-C3-S4 -118°; C2-C3-S4-C5 56°; C3-S4-C5-C6 165°; C5-C6-C7-F8 125°; C2-C3-C11-F12 -61°,0.29
3,C1-C2-C3-S4 114°; C2-C3-S4-C5 53°; C3-S4-C5-C6 -156°; C5-C6-C7-F8 117°; C2-C3-C11-F12 -55°,0.37
4,C1-C2-C3-S4 116°; C2-C3-S4-C5 -166°; C3-S4-C5-C6 -165°; C5-C6-C7-F8 118°; C2-C3-C11-F12 178°,0.49
5,C1-C2-C3-S4 -115°; C2-C3-S4-C5 -155°; C3-S4-C5-C6 178°; C5-C6-C7-F8 121°; C2-C3-C11-F12 62°,0.88

C=C[C@@H](S/C=C\C(F)(F)F)C(F)F

conformer,shape,relative energy (kcal/mol)
1,C1-C2-C3-S4 118°; C2-C3-S4-C5 -69°; C3-S4-C5-C6 -176°; C5-C6-C7-F8 119°; C2-C3-C11-F12 -56°,0.00
2,C1-C2-C3-S4 121°; C2-C3-S4-C5 -162°; C3-S4-C5-C6 178°; C5-C6-C7-F8 7°; C2-C3-C11-F12 178°,0.30
3,C1-C2-C3-S4 -121°; C2-C3-S4-C5 54°; C3-S4-C5-C6 179°; C5-C6-C7-F8 -168°; C2-C3-C11-F12 59°,0.68
4,C1-C2-C3-S4 9°; C2-C3-S4-C5 -157°; C3-S4-C5-C6 176°; C5-C6-C7-F8 48°; C2-C3-C11-F12 172°,0.75

C=C[C@@H](S/C=C/C(F)(F)F)N(C)C

conformer,shape,relative energy (kcal/mol)
1,C1-C2-C3-S4 -143°; C2-C3-S4-C5 47°; C3-S4-C5-C6 167°; C5-C6-C7-F8 121°; C2-C3-N11-C12 160°,0.00
2,C1-C2-C3-S4 -143°; C2-C3-S4-C5 46°; C3-S4-C5-C6 171°; C5-C6-C7-F8 125°; C2-C3-N11-C12 -73°,0.02
3,C1-C2-C3-S4 19°; C2-C3-S4-C5 -145°; C3-S4-C5-C6 -167°; C5-C6-C7-F8 118°; C2-C3-N11-C12 -63°,0.40
4,C1-C2-C3-S4 -147°; C2-C3-S4-C5 -145°; C3-S4-C5-C6 -169°; C5-C6-C7-F8 116°; C2-C3-N11-C12 163°,0.83
5,C1-C2-C3-S4 1°; C2-C3-S4-C5 -76°; C3-S4-C5-C6 176°; C5-C6-C7-F8 123°; C2-C3-N11-C12 -66°,1.00